Effects of one substituent, computed (isolated molecules, 298.15 K, from a machine-learned potential, ±2 kJ/mol)

Addition of hydrogen cyanide to the carbonyl group with C#N

substituent       molecule                      product                           reaction enthalpy (kJ/mol)
aminomethyl       CN(C)CC(=O)CC(O)CN            CN(C)CC(O)(C#N)CC(O)CN            -57.3
methyl            CC(O)CC(=O)CN(C)C             CC(O)CC(O)(C#N)CN(C)C             -50.5
4-chlorophenyl    CN(C)CC(=O)CC(O)c1ccc(Cl)cc1  CN(C)CC(O)(C#N)CC(O)c1ccc(Cl)cc1  -46.5
hydroxy           CN(C)CC(=O)CC(O)O             CN(C)CC(O)(C#N)CC(O)O             -43.3
trifluoromethoxy  CN(C)CC(=O)CC(O)OC(F)(F)F     CN(C)CC(O)(C#N)CC(O)OC(F)(F)F     -37.1

Bond dissociation enthalpy

substituent    molecule           product                     bond dissociation enthalpy (kJ/mol)
phenyl         CCCCCc1ccccc1      C[CH]CCCc1ccccc1 + [H]      411.1
nitro          CCCCC[N+](=O)[O-]  C[CH]CCC[N+](=O)[O-] + [H]  412.6
acetamido      CCCCCNC(C)=O       C[CH]CCCNC(C)=O + [H]       412.7
amino          CCCCCN             C[CH]CCCN + [H]             413.0
hydroxymethyl  CCCCCCO            C[CH]CCCCO + [H]            413.1

Deprotonation enthalpy

substituent      molecule                  product                       deprotonation enthalpy (kJ/mol)
nitro            O=[N+]([O-])CNCCc1ccccc1  O=[N+]([O-])[CH-]NCCc1ccccc1  1474.5
acetyl           CC(=O)CNCCc1ccccc1        CC(=O)[CH-]NCCc1ccccc1        1505.6
carboxy          O=C(O)CNCCc1ccccc1        O=C(O)[CH-]NCCc1ccccc1        1523.8
methoxycarbonyl  COC(=O)CNCCc1ccccc1       COC(=O)[CH-]NCCc1ccccc1       1536.5
methylsulfonyl   CS(=O)(=O)CNCCc1ccccc1    CS(=O)(=O)[CH-]NCCc1ccccc1    1540.7